Deprotonation enthalpies of C#CCCCC(C)C (computed, isolated molecules, 298.15 K, machine-learned potential, ±0.5 kcal/mol)

ion formed: atom | deprotonation enthalpy (kcal/mol)
[C-]#CCCCC(C)C: C | 379.4